## Calculated reaction energies (gas phase, 298.15 K, ±3 kJ/mol)

| reaction | type | heat of reaction (kJ/mol) | ΔG (kJ/mol) | log10 K |
| --- | --- | --- | --- | --- |
| O=[N+]([O-])c1cc(O)n[nH]1 + chlorine (ClCl) = O=[N+]([O-])c1[nH]nc(O)c1Cl + hydrogen chloride (Cl) | chlorination of the aromatic ring | -91.3 | -89.9 | 15.8 |
| O=[N+]([O-])c1cc(O)n[nH]1 + 3 hydrogen ([H][H]) = Nc1cc(O)n[nH]1 + 2 water (O) | reduction of the nitro group with hydrogen | -468.8 | -457.4 | 80.1 |
| CS(=O)(=O)NCc1ccccc1 + chlorine (ClCl) = CS(=O)(=O)NCc1cccc(Cl)c1 + hydrogen chloride (Cl) | chlorination of the aromatic ring | -122.4 | -119.3 | 20.9 |
| CS(=O)(=O)NCc1ccccc1 + chlorine (ClCl) = O=S(=O)(CCl)NCc1ccccc1 + hydrogen chloride (Cl) | chlorination of a saturated carbon | -99.7 | -96.2 | 16.8 |
| FC1COC(S)C1 + chlorine (ClCl) = FC1COC(S)C1Cl + hydrogen chloride (Cl) | chlorination of a saturated carbon | -111.5 | -109.4 | 19.2 |
| FC1COC(S)C1 + chlorine (ClCl) = FC1COC(S)(Cl)C1 + hydrogen chloride (Cl) | chlorination of a saturated carbon | -122.6 | -119.6 | 21.0 |